Calculated effects of one substituent (gas phase, 298.15 K, from a machine-learned potential, ±2 kJ/mol):

Deprotonation enthalpy

substituent	molecule	product	deprotonation enthalpy (kJ/mol)
nitro	O=[N+]([O-])COc1cccc(CO)c1	O=[N+]([O-])[CH-]Oc1cccc(CO)c1	1454
formyl	O=CCOc1cccc(CO)c1	O=C[CH-]Oc1cccc(CO)c1	1458
acetyl	CC(=O)COc1cccc(CO)c1	CC(=O)[CH-]Oc1cccc(CO)c1	1474
methylsulfonyl	CS(=O)(=O)COc1cccc(CO)c1	CS(=O)(=O)[CH-]Oc1cccc(CO)c1	1490
carboxy	O=C(O)COc1cccc(CO)c1	O=C(O)[CH-]Oc1cccc(CO)c1	1498
methoxycarbonyl	COC(=O)COc1cccc(CO)c1	COC(=O)[CH-]Oc1cccc(CO)c1	1512
cyano	N#CCOc1cccc(CO)c1	N#C[CH-]Oc1cccc(CO)c1	1513
carbamoyl	NC(=O)COc1cccc(CO)c1	NC(=O)[CH-]Oc1cccc(CO)c1	1534

Proton affinity

substituent	molecule	product	proton affinity (kJ/mol)
nitro	CSC(O)C(=O)OC[N+](=O)[O-]	CSC([OH2+])C(=O)OC[N+](=O)[O-]	779
mercapto	CSC(O)C(=O)OCS	CSC([OH2+])C(=O)OCS	803
H	COC(=O)C(O)SC	COC(=O)C([OH2+])SC	803
formyl	CSC(O)C(=O)OCC=O	CSC([OH2+])C(=O)OCC=O	809
ethyl	CCCOC(=O)C(O)SC	CCCOC(=O)C([OH2+])SC	813
benzyl	CSC(O)C(=O)OCCc1ccccc1	CSC([OH2+])C(=O)OCCc1ccccc1	815
hydroxymethyl	CSC(O)C(=O)OCCO	CSC([OH2+])C(=O)OCCO	815
cyclopropyl	CSC(O)C(=O)OCC1CC1	CSC([OH2+])C(=O)OCC1CC1	816

substituent	molecule	product	proton affinity (kJ/mol)
4-nitrophenyl	O=[N+]([O-])c1ccc(COC(=S)CBr)cc1	O=[N+]([O-])c1ccc(COC(=[SH+])CBr)cc1	820
4-cyanophenyl	N#Cc1ccc(COC(=S)CBr)cc1	N#Cc1ccc(COC(=[SH+])CBr)cc1	822
H	COC(=S)CBr	COC(=[SH+])CBr	827
carbamoyl	NC(=O)COC(=S)CBr	NC(=O)COC(=[SH+])CBr	836
dihydroxyboryl	OB(O)COC(=S)CBr	OB(O)COC(=[SH+])CBr	836
methyl	CCOC(=S)CBr	CCOC(=[SH+])CBr	839
hydroxymethyl	OCCOC(=S)CBr	OCCOC(=[SH+])CBr	847